Effects of one substituent (calculated, isolated molecules, 298.15 K, machine-learned potential, ±2 kJ/mol):

Bond dissociation enthalpy

{"substituent": "2-thienyl", "molecule": "CS(=O)(=O)c1cc(-c2cccs2)n[nH]1", "product": "CS(=O)(=O)C1=CC(c2cccs2)=N[N]1 + [H]", "bond_dissociation_enthalpy_kj_per_mol": 411.8}
{"substituent": "bromo", "molecule": "CS(=O)(=O)c1cc(Br)n[nH]1", "product": "CS(=O)(=O)C1=CC(Br)=N[N]1 + [H]", "bond_dissociation_enthalpy_kj_per_mol": 447.4}
{"substituent": "methoxy", "molecule": "COc1cc(S(C)(=O)=O)[nH]n1", "product": "COC1=N[N]C(S(C)(=O)=O)=C1 + [H]", "bond_dissociation_enthalpy_kj_per_mol": 414.9}
{"substituent": "trifluoromethyl", "molecule": "CS(=O)(=O)c1cc(C(F)(F)F)n[nH]1", "product": "CS(=O)(=O)C1=CC(C(F)(F)F)=N[N]1 + [H]", "bond_dissociation_enthalpy_kj_per_mol": 496.5}
{"substituent": "dimethylamino", "molecule": "CN(C)c1cc(S(C)(=O)=O)[nH]n1", "product": "CN(C)C1=N[N]C(S(C)(=O)=O)=C1 + [H]", "bond_dissociation_enthalpy_kj_per_mol": 371.7}
{"substituent": "H", "molecule": "CS(=O)(=O)c1ccn[nH]1", "product": "CS(=O)(=O)C1=CC=N[N]1 + [H]", "bond_dissociation_enthalpy_kj_per_mol": 465.4}
{"substituent": "ethynyl", "molecule": "C#Cc1cc(S(C)(=O)=O)[nH]n1", "product": "C#CC1=N[N]C(S(C)(=O)=O)=C1 + [H]", "bond_dissociation_enthalpy_kj_per_mol": 442.6}
{"substituent": "tert-butyl", "molecule": "CC(C)(C)c1cc(S(C)(=O)=O)[nH]n1", "product": "CC(C)(C)C1=N[N]C(S(C)(=O)=O)=C1 + [H]", "bond_dissociation_enthalpy_kj_per_mol": 447.1}
{"substituent": "amino", "molecule": "CS(=O)(=O)c1cc(N)n[nH]1", "product": "CS(=O)(=O)C1=CC(N)=N[N]1 + [H]", "bond_dissociation_enthalpy_kj_per_mol": 391.8}
{"substituent": "nitro", "molecule": "CS(=O)(=O)c1cc([N+](=O)[O-])n[nH]1", "product": "CS(=O)(=O)C1=CC([N+](=O)[O-])=N[N]1 + [H]", "bond_dissociation_enthalpy_kj_per_mol": 481.4}
{"substituent": "cyclopropyl", "molecule": "CS(=O)(=O)c1cc(C2CC2)n[nH]1", "product": "CS(=O)(=O)C1=CC(C2CC2)=N[N]1 + [H]", "bond_dissociation_enthalpy_kj_per_mol": 431.6}
{"substituent": "isopropenyl", "molecule": "C=C(C)c1cc(S(C)(=O)=O)[nH]n1", "product": "C=C(C)C1=N[N]C(S(C)(=O)=O)=C1 + [H]", "bond_dissociation_enthalpy_kj_per_mol": 426.3}

{"substituent": "tert-butyl", "molecule": "CC(C)(C)C1CCN(C(N)=O)C(=O)C1", "product": "CC(C)(C)C1C[CH]N(C(N)=O)C(=O)C1 + [H]", "bond_dissociation_enthalpy_kj_per_mol": 394.6}
{"substituent": "carboxy", "molecule": "NC(=O)N1CCC(C(=O)O)CC1=O", "product": "NC(=O)N1[CH]CC(C(=O)O)CC1=O + [H]", "bond_dissociation_enthalpy_kj_per_mol": 392.3}
{"substituent": "trifluoromethyl", "molecule": "NC(=O)N1CCC(C(F)(F)F)CC1=O", "product": "NC(=O)N1[CH]CC(C(F)(F)F)CC1=O + [H]", "bond_dissociation_enthalpy_kj_per_mol": 394.3}
{"substituent": "methylthio", "molecule": "CSC1CCN(C(N)=O)C(=O)C1", "product": "CSC1C[CH]N(C(N)=O)C(=O)C1 + [H]", "bond_dissociation_enthalpy_kj_per_mol": 393.5}
{"substituent": "benzyl", "molecule": "NC(=O)N1CCC(Cc2ccccc2)CC1=O", "product": "NC(=O)N1[CH]CC(Cc2ccccc2)CC1=O + [H]", "bond_dissociation_enthalpy_kj_per_mol": 393.3}
{"substituent": "methoxycarbonyl", "molecule": "COC(=O)C1CCN(C(N)=O)C(=O)C1", "product": "COC(=O)C1C[CH]N(C(N)=O)C(=O)C1 + [H]", "bond_dissociation_enthalpy_kj_per_mol": 393.8}
{"substituent": "fluoro", "molecule": "NC(=O)N1CCC(F)CC1=O", "product": "NC(=O)N1[CH]CC(F)CC1=O + [H]", "bond_dissociation_enthalpy_kj_per_mol": 395.8}
{"substituent": "ethyl", "molecule": "CCC1CCN(C(N)=O)C(=O)C1", "product": "CCC1C[CH]N(C(N)=O)C(=O)C1 + [H]", "bond_dissociation_enthalpy_kj_per_mol": 393.1}
{"substituent": "ethynyl", "molecule": "C#CC1CCN(C(N)=O)C(=O)C1", "product": "C#CC1C[CH]N(C(N)=O)C(=O)C1 + [H]", "bond_dissociation_enthalpy_kj_per_mol": 393.2}
{"substituent": "acetamido", "molecule": "CC(=O)NC1CCN(C(N)=O)C(=O)C1", "product": "CC(=O)NC1C[CH]N(C(N)=O)C(=O)C1 + [H]", "bond_dissociation_enthalpy_kj_per_mol": 395.4}
{"substituent": "formyl", "molecule": "NC(=O)N1CCC(C=O)CC1=O", "product": "NC(=O)N1[CH]CC(C=O)CC1=O + [H]", "bond_dissociation_enthalpy_kj_per_mol": 391.6}
{"substituent": "acetyl", "molecule": "CC(=O)C1CCN(C(N)=O)C(=O)C1", "product": "CC(=O)C1C[CH]N(C(N)=O)C(=O)C1 + [H]", "bond_dissociation_enthalpy_kj_per_mol": 392.0}

Deprotonation enthalpy

{"substituent": "benzyl", "molecule": "CCNC(=O)CCc1ccccc1", "product": "CC[N-]C(=O)CCc1ccccc1", "deprotonation_enthalpy_kj_per_mol": 1496.0}
{"substituent": "mercapto", "molecule": "CCNC(=O)CS", "product": "CC[N-]C(=O)CS", "deprotonation_enthalpy_kj_per_mol": 1473.6}
{"substituent": "carboxy", "molecule": "CCNC(=O)CC(=O)O", "product": "CC[N-]C(=O)CC(=O)O", "deprotonation_enthalpy_kj_per_mol": 1412.1}
{"substituent": "hydroxy", "molecule": "CCNC(=O)CO", "product": "CC[N-]C(=O)CO", "deprotonation_enthalpy_kj_per_mol": 1469.4}
{"substituent": "dimethylamino", "molecule": "CCNC(=O)CN(C)C", "product": "CC[N-]C(=O)CN(C)C", "deprotonation_enthalpy_kj_per_mol": 1509.9}
{"substituent": "dimethylphosphoryl", "molecule": "CCNC(=O)CP(C)(C)=O", "product": "CC[N-]C(=O)CP(C)(C)=O", "deprotonation_enthalpy_kj_per_mol": 1467.3}
{"substituent": "fluoro", "molecule": "CCNC(=O)CF", "product": "CC[N-]C(=O)CF", "deprotonation_enthalpy_kj_per_mol": 1497.0}
{"substituent": "dimethoxyphosphoryloxy", "molecule": "CCNC(=O)COP(=O)(OC)OC", "product": "CC[N-]C(=O)COP(=O)(OC)OC", "deprotonation_enthalpy_kj_per_mol": 1470.3}
{"substituent": "phenyl", "molecule": "CCNC(=O)Cc1ccccc1", "product": "CC[N-]C(=O)Cc1ccccc1", "deprotonation_enthalpy_kj_per_mol": 1494.4}
{"substituent": "acetoxy", "molecule": "CCNC(=O)COC(C)=O", "product": "CC[N-]C(=O)COC(C)=O", "deprotonation_enthalpy_kj_per_mol": 1480.3}
{"substituent": "hydroxymethyl", "molecule": "CCNC(=O)CCO", "product": "CC[N-]C(=O)CCO", "deprotonation_enthalpy_kj_per_mol": 1469.4}
{"substituent": "nitro", "molecule": "CCNC(=O)C[N+](=O)[O-]", "product": "CC[N-]C(=O)C[N+](=O)[O-]", "deprotonation_enthalpy_kj_per_mol": 1448.5}